Calculated deprotonation enthalpies (gas phase, 298.15 K, from a machine-learned potential, ±0.5 kcal/mol)

C#Cc1ccnnc1:

ion formed	atom	deprotonation enthalpy (kcal/mol)
[C-]#Cc1ccnnc1	C	358.1

C#Cc1ccnnn1:

ion formed	atom	deprotonation enthalpy (kcal/mol)
[C-]#Cc1ccnnn1	C	355.5

C#Cc1ccsn1:

ion formed	atom	deprotonation enthalpy (kcal/mol)
[C-]#Cc1ccsn1	C	366.6

C#Cc1cn[nH]c1:

ion formed	atom	deprotonation enthalpy (kcal/mol)
C#Cc1cn[n-]c1	N	344.5
[C-]#Cc1cn[nH]c1	C	373.9

C#Cc1cncnn1:

ion formed	atom	deprotonation enthalpy (kcal/mol)
[C-]#Cc1cncnn1	C	357.7

C#Cc1cnno1:

ion formed	atom	deprotonation enthalpy (kcal/mol)
[C-]#Cc1cnno1	C	354.2

C#Cc1cnsc1NC:

ion formed	atom	deprotonation enthalpy (kcal/mol)
C#Cc1cnsc1[N-]C	N	344.8
[C-]#Cc1cnsc1NC	C	366.5

C#Cc1nc(O)n[nH]1:

ion formed	atom	deprotonation enthalpy (kcal/mol)
C#Cc1nc(O)n[n-]1	N	335.3
C#Cc1nc([O-])n[nH]1	O	344.1
[C-]#Cc1nc(O)n[nH]1	C	357.3